## Computed heats of reaction (gas phase, 298.15 K, ±0.6 kcal/mol)

reaction,type,heat of reaction (kcal/mol),ΔG (kcal/mol)
CP(C)n1cnnn1 + O[N+](=O)[O-] → CP(C)n1nnnc1[N+](=O)[O-] + O,nitration of the aromatic ring with nitric acid,-16.5,-14.7
CP(C)n1cnnn1 + ClCl → CP(C)n1nnnc1Cl + Cl,chlorination of the aromatic ring,-24.2,-23.5
CP(C)n1cnnn1 + ClCl → CP(CCl)n1cnnn1 + Cl,chlorination of a saturated carbon,-24.3,-23.8
ONc1ncccn1 + ClCl → ONc1nccc(Cl)n1 + Cl,chlorination of the aromatic ring,-30.7,-30.2
ONc1ncccn1 + ClCl → ONc1ncc(Cl)cn1 + Cl,chlorination of the aromatic ring,-26.6,-26.2
ONc1ncccn1 + O[N+](=O)[O-] → O=[N+]([O-])c1cnc(NO)nc1 + O,nitration of the aromatic ring with nitric acid,-27.4,-26.3
ONc1ncccn1 + O[N+](=O)[O-] → O=[N+]([O-])c1ccnc(NO)n1 + O,nitration of the aromatic ring with nitric acid,-26.4,-25.3
N#Cc1ccncc1S + ClCl → N#Cc1ccnc(Cl)c1S + Cl,chlorination of the aromatic ring,-29.8,-28.9
N#Cc1ccncc1S + O → NC(=O)c1ccncc1S,addition of water to the C≡N bond,-18.4,-6.7
N#Cc1ccncc1S + C → C#N + Cc1ccncc1S,exchange of groups with methane,6.1,5.6
N#Cc1ccncc1S + O[N+](=O)[O-] → N#Cc1c(S)cncc1[N+](=O)[O-] + O,nitration of the aromatic ring with nitric acid,-21.6,-20.1
N#Cc1ccncc1S + O[N+](=O)[O-] → N#Cc1ccnc([N+](=O)[O-])c1S + O,nitration of the aromatic ring with nitric acid,-24.1,-22.2
N#Cc1ccncc1S + ClCl → N#Cc1cc(Cl)ncc1S + Cl,chlorination of the aromatic ring,-29.0,-28.6
O=CCCc1ccco1 + O → OC(O)CCc1ccco1,hydration of the carbonyl group,-7.7,4.5
O=CCCc1ccco1 + ClCl → O=CCCc1occc1Cl + Cl,chlorination of the aromatic ring,-26.7,-26.1
O=CCCc1ccco1 + C#N → N#CC(O)CCc1ccco1,addition of hydrogen cyanide to the carbonyl group,-13.8,-2.3
O=CCCc1ccco1 + NO → ON=CCCc1ccco1 + O,oxime formation,-12.2,-10.3
O=CCCc1ccco1 + CO → COC(O)CCc1ccco1,addition of methanol to the carbonyl group,-12.3,0.9
O=CCCc1ccco1 + OO → O=C(O)CCc1ccco1 + O,oxidation of the C(=O)-H group with hydrogen peroxide,-88.5,-86.8
O=CCCc1ccco1 + O[N+](=O)[O-] → O=CCCc1ccc([N+](=O)[O-])o1 + O,nitration of the aromatic ring with nitric acid,-26.3,-24.5
O=CCCc1ccco1 + ClCl → O=CC(Cl)Cc1ccco1 + Cl,chlorination of a saturated carbon,-27.6,-27.0
CC1(C=NO)CCOC1 + [H][H] → CC1(CNO)CCOC1,hydrogenation of the C=N bond,-13.9,-5.2
CC1(C=NO)CCOC1 + C → C=NO + CC1(C)CCOC1,exchange of groups with methane,6.0,4.4
CC1(C=NO)CCOC1 + ClCl → CC1(C=NO)COC(Cl)C1 + Cl,chlorination of a saturated carbon,-33.6,-32.0
CC1(C=NO)CCOC1 + ClCl → CC1(C=NO)COCC1Cl + Cl,chlorination of a saturated carbon,-29.2,-28.6
Nc1cocc1N + ClCl → Nc1coc(Cl)c1N + Cl,chlorination of the aromatic ring,-28.1,-28.1
Nc1cocc1N + O[N+](=O)[O-] → Nc1coc([N+](=O)[O-])c1N + O,nitration of the aromatic ring with nitric acid,-32.8,-31.3
O=C1OC(F)CC1O → O=C1C=CC(F)O1 + O,loss of water,9.9,-1.2
O=C1OC(F)CC1O + ClCl → O=C1OC(F)C(Cl)C1O + Cl,chlorination of a saturated carbon,-23.6,-23.2
O=C1OC(F)CC1O → O=C1CC(F)OC1=O + [H][H],loss of hydrogen from the alcohol,24.2,15.2
O=C1OC(F)CC1O + ClCl → O=C1OC(F)CC1(O)Cl + Cl,chlorination of a saturated carbon,-29.6,-28.8
NCOCC1CC1 + ClCl → NCOCC1(Cl)CC1 + Cl,chlorination of a saturated carbon,-29.9,-29.2
NCOCC1CC1 + C → CC1CC1 + COCN,exchange of groups with methane,5.3,3.6
NCOCC1CC1 + [H][H] → CCCCOCN,opening of the three-membered ring with hydrogen,-36.5,-28.8
NCOCC1CC1 + ClCl → NC(Cl)OCC1CC1 + Cl,chlorination of a saturated carbon,-33.6,-32.9
NCOCC1CC1 + [H][H] → CC(C)COCN,opening of the three-membered ring with hydrogen,-38.3,-30.4